Enthalpies of isomers of C10H14O3, calculated (gas phase, 298.15 K, ±0.01 eV)

isomer: relative enthalpy (eV)
C=C[C@H](O/C=C/C(=C)C)C(=O)OC: 0.000
C=C[C@H](O/C=C\C(=C)C)C(=O)OC: 0.089